# Geometry (computed, isolated molecules, Å, at the energy minimum)

26
C10H13FN2
H -1.88 0.02 3.61
C 0.56 -1.52 -0.22
C -0.21 0.79 2.53
C -1.40 0.79 -2.51
C -0.12 -0.32 1.77
H 1.52 1.23 0.15
H 2.37 0.63 1.59
H 1.46 -1.68 -2.81
H -1.46 0.36 -0.41
C -0.99 0.14 -1.35
C 1.91 0.34 0.65
H 0.58 -0.43 -4.76
H -0.99 1.31 4.46
C -1.33 0.95 3.49
F -2.24 1.91 3.02
H -0.20 -2.23 0.12
N -0.86 0.60 -3.71
N 0.89 -0.65 0.90
C 0.06 -0.78 -1.44
H -2.21 1.51 -2.46
H -0.89 -1.08 1.86
C 0.14 -0.28 -3.78
H 2.68 -0.11 0.02
H 0.51 1.59 2.45
H 1.45 -2.09 -0.49
C 0.63 -0.98 -2.69
SMILES: CN(/C=C/CF)Cc1ccncc1

26
C10H13FN2
H 0.40 -2.99 0.83
H -1.02 2.40 2.28
H -1.41 0.54 -3.29
H -1.10 -1.08 1.59
C 1.06 -2.21 0.47
H 1.22 1.08 -0.25
N 3.25 -1.61 -0.31
H -0.52 -0.23 -1.97
H -2.08 2.37 -1.95
C -0.64 1.39 2.16
C 2.37 -2.51 0.13
F -2.48 -0.64 -2.08
C -0.83 -0.55 0.68
C 2.81 -0.35 -0.43
C -1.67 1.52 -1.43
C -1.44 0.30 -2.23
H -1.49 -0.91 -0.11
H 2.73 -3.52 0.23
H 3.53 0.37 -0.80
C 0.60 -0.90 0.34
C 1.51 0.05 -0.12
H 0.45 1.42 2.24
H -1.67 2.71 0.28
H -1.03 0.78 2.97
C -1.46 1.71 -0.11
N -1.08 0.86 0.89
SMILES: CN(/C=C\CF)Cc1ccncc1

19
C5H11ClN2
N 1.38 0.43 0.48
C 1.01 0.58 1.87
H -1.05 -1.49 -1.98
H 2.43 1.26 -1.09
Cl 1.10 3.04 -0.30
H 1.83 1.05 2.40
H -0.97 -0.86 1.04
H 0.84 -0.41 2.30
C 0.47 -0.21 -0.37
H 2.92 1.80 0.55
H 0.76 -0.19 -1.41
C -1.51 -1.57 -0.98
H -3.47 -1.53 -1.56
H -1.56 -2.63 -0.73
H -2.87 -0.06 -1.20
N -2.87 -1.04 -0.92
H 0.11 1.18 1.99
C -0.64 -0.85 0.01
C 2.09 1.50 -0.09
SMILES: CN(/C=C/CN)CCl

19
C5H11ClN2
H -0.29 -1.44 0.39
H -2.74 0.38 -1.54
H 2.96 -0.01 -0.54
C -2.14 1.04 -0.92
H 1.85 1.55 0.97
H 2.59 -2.19 0.35
H -1.84 1.89 -1.52
H 2.40 -1.16 1.60
N 1.99 -1.46 0.72
H -0.44 2.05 0.66
Cl -2.23 -0.89 1.63
H -2.75 1.38 -0.08
N -0.96 0.33 -0.47
C 1.27 0.86 0.37
C 1.96 -0.32 -0.22
H -1.80 -1.55 -0.60
C -0.03 1.14 0.23
C -1.21 -0.95 0.08
H 1.42 -0.64 -1.11
SMILES: CN(/C=C\CN)CCl

29
C11H16N2
H -1.63 1.15 -0.37
H 2.97 1.04 4.44
C 0.10 -1.19 -2.15
H 0.03 -1.34 1.87
H 0.68 -2.78 -3.46
C 0.77 1.14 1.19
H 2.11 2.96 2.41
H 1.07 -1.11 -1.68
C -1.38 -2.24 -3.74
H -3.39 -1.48 -3.77
C -0.66 -0.80 1.23
H 1.21 1.91 0.57
H -1.56 -2.97 -4.51
N 3.15 1.68 3.68
N 0.07 0.19 0.46
H 0.56 0.41 3.16
H -2.99 0.19 -1.99
H -0.07 1.52 -1.11
C -2.41 -1.40 -3.32
C 0.99 1.16 2.51
H 3.61 1.14 2.96
C -0.13 -2.13 -3.15
C -2.18 -0.46 -2.32
H -1.43 -0.34 1.86
H -1.13 -1.50 0.55
C 1.88 2.19 3.14
C -0.67 0.71 -0.68
C -0.93 -0.34 -1.73
H 1.37 2.69 3.96
SMILES: CN(/C=C/CN)Cc1ccccc1

29
C11H16N2
H 3.20 -0.91 0.82
H -0.37 0.13 -1.66
H -0.04 -1.31 1.75
C -2.44 -1.03 0.74
H 2.19 -2.25 -0.96
C -2.49 -0.18 -1.90
H -2.43 -1.38 1.77
H 1.52 -2.81 0.59
C 1.65 2.20 0.58
C -3.64 -1.03 0.03
H -4.55 -1.37 0.51
H 2.87 3.15 -0.76
H -2.50 0.15 -2.93
H -4.60 -0.60 -1.84
H 1.76 4.13 -0.10
H 0.90 1.85 -0.13
H 0.45 -2.47 -0.78
C 2.61 1.10 0.87
C 0.02 -0.56 0.94
H 3.56 1.39 1.29
C -3.67 -0.60 -1.29
H 1.12 2.51 1.49
H 0.10 0.41 1.43
N 1.21 -0.76 0.13
C -1.29 -0.18 -1.19
N 2.39 3.37 0.11
C 1.35 -2.15 -0.27
C -1.26 -0.60 0.14
C 2.40 -0.20 0.64
SMILES: CN(/C=C\CN)Cc1ccccc1